# Calculated reaction energies (isolated molecules, 298.15 K, ±0.6 kcal/mol)

reaction                                         reaction enthalpy (kcal/mol)  Gibbs energy of reaction (kcal/mol)
CCOC(=O)NCF + ClCl ⇌ O=C(NCF)OCCCl + Cl          -26.1                         -25.2
CCOC(=O)NCF + O ⇌ CCO + O=C(O)NCF                4.5                           3.2
CCOC(=O)NCF + C ⇌ CC + COC(=O)NCF                5.6                           4.6
CCOC(=O)NCF + ClCl ⇌ CC(Cl)OC(=O)NCF + Cl        -28.4                         -27.7
CNC(=O)OCBr + Cl ⇌ CNC(=O)OCCl + Br              0.6                           0.9
CNC(=O)OCBr + ClCl ⇌ CNC(=O)OC(Cl)Br + Cl        -27.5                         -26.6
CNC(=O)OCBr + O ⇌ CNC(=O)O + OCBr                -1.4                          -2.5
CNC(=O)OCBr + N ⇌ CNC(=O)OCN + Br                -4.6                          -3.3
CNC(=O)OCC1CC1 + ClCl ⇌ CNC(=O)OC(Cl)C1CC1 + Cl  -31.2                         -30.8
CNC(=O)OCC1CC1 + [H][H] ⇌ CNC(=O)OCC(C)C         -37.8                         -30.1
CNC(=O)OCC1CC1 + O ⇌ CN + O=C(O)OCC1CC1          8.7                           8.5
CNC(=O)OCC1CC1 + O ⇌ CNC(=O)O + OCC1CC1          3.6                           2.1
CNC(=O)OCC=O + O ⇌ CN + O=CCOC(=O)O              9.8                           9.6
CNC(=O)OCC=O + C ⇌ C=O + CCOC(=O)NC              7.6                           6.2
CNC(=O)OCC=O + NO ⇌ CNC(=O)OCC=NO + O            -13.4                         -12.3
CNC(=O)OCC=O + C#N ⇌ CNC(=O)OCC(O)C#N            -16.7                         -5.0
CNC(=O)OCF + ClCl ⇌ O=C(NCCl)OCF + Cl            -29.4                         -28.1
CNC(=O)OCF + ClCl ⇌ CNC(=O)OC(F)Cl + Cl          -28.9                         -28.3
CNC(=O)OCF + O ⇌ CNC(=O)O + OCF                  0.2                           -0.9
CNC(=O)OCF + O ⇌ CN + O=C(O)OCF                  10.1                          10.0
CNC(=O)OCN + ClCl ⇌ NCOC(=O)NCCl + Cl            -30.4                         -29.1
CNC(=O)OCN + ClCl ⇌ CNC(=O)OC(N)Cl + Cl          -30.5                         -30.4
CNC(=O)OCN + O ⇌ CN + NCOC(=O)O                  8.9                           8.2
CNC(=O)OCN + O ⇌ CNC(=O)O + NCO                  3.8                           2.2